Deprotonation enthalpies of C=CS(=O)(=O)CCCC, calculated (gas phase, 298.15 K, machine-learned potential, ±2 kJ/mol):

| ion formed | atom | deprotonation enthalpy (kJ/mol) |
| --- | --- | --- |
| C=CS(=O)(=O)[CH-]CCC | C | 1524.4 |